Acidities, computed (isolated molecules, 298.15 K, machine-learned potential, ±2 kJ/mol):

Clc1ccc[nH]1:

| ion formed | atom | deprotonation enthalpy (kJ/mol) |
| --- | --- | --- |
| Clc1ccc[n-]1 | N | 1453.3 |

C#CN1CC(C(C)(C)C)CC1=O:

| ion formed | atom | deprotonation enthalpy (kJ/mol) |
| --- | --- | --- |
| C#CN1CC(C(C)(C)C)[CH-]C1=O | C | 1515.8 |
| [C-]#CN1CC(C(C)(C)C)CC1=O | C | 1557.6 |

ON=Cc1cc(Br)[nH]n1:

| ion formed | atom | deprotonation enthalpy (kJ/mol) |
| --- | --- | --- |
| ON=Cc1cc(Br)[n-]n1 | N | 1368.4 |
| [O-]N=Cc1cc(Br)[nH]n1 | O | 1478.3 |

C#CCC1C=CCCC1[SiH3]:

| ion formed | atom | deprotonation enthalpy (kJ/mol) |
| --- | --- | --- |
| [C-]#CCC1C=CCCC1[SiH3] | C | 1575.3 |

N#Cc1cccc(C(=O)NCC(=O)O)c1:

| ion formed | atom | deprotonation enthalpy (kJ/mol) |
| --- | --- | --- |
| N#Cc1cccc(C(=O)NCC(=O)[O-])c1 | O | 1358.7 |
| N#Cc1cccc(C(=O)[N-]CC(=O)O)c1 | N | 1364.3 |
| N#Cc1cccc(C(=O)N[CH-]C(=O)O)c1 | C | 1450.7 |

COC(=O)c1ccc(C(N)=O)cn1:

| ion formed | atom | deprotonation enthalpy (kJ/mol) |
| --- | --- | --- |
| COC(=O)c1ccc(C([NH-])=O)cn1 | N | 1444.1 |

O=C(O)c1ccc(C2CC2)cn1:

| ion formed | atom | deprotonation enthalpy (kJ/mol) |
| --- | --- | --- |
| O=C([O-])c1ccc(C2CC2)cn1 | O | 1448.3 |